# Conformers (computed, isolated molecules, atoms numbered as in the SMILES, hydrogens last, ±0.4 kJ/mol)

## O/N=C/[C@H]1C[C@@H](F)CN1

conformer	shape	relative energy (kJ/mol)
1	H10-O1-N2-C3 -180°; N2-C3-C4-C5 123°	0.0
2	H10-O1-N2-C3 180°; N2-C3-C4-C5 7°	0.6
3	H10-O1-N2-C3 180°; N2-C3-C4-C5 128°	1.2
4	H10-O1-N2-C3 180°; N2-C3-C4-C5 -117°; hydrogen bond N9-H···N2 2.18 Å	1.2
5	H10-O1-N2-C3 -178°; N2-C3-C4-C5 -124°	2.5

## O/N=C\[C@H]1C[C@@H](F)CN1

conformer	shape	relative energy (kJ/mol)
1	H10-O1-N2-C3 179°; N2-C3-C4-C5 65°	0.0
2	H10-O1-N2-C3 179°; N2-C3-C4-C5 80°	2.9
3	H10-O1-N2-C3 -178°; N2-C3-C4-C5 179°	4.2
4	H10-O1-N2-C3 179°; N2-C3-C4-C5 -63°; hydrogen bond N9-H···O1 2.20 Å	6.9
5	H10-O1-N2-C3 -180°; N2-C3-C4-C5 136°	7.8

## C#CC/C=C(/C)OC

conformer	shape	relative energy (kJ/mol)
1	C2-C3-C4-C5 -131°; C4-C5-O7-C8 145°	0.0
2	C2-C3-C4-C5 123°; C4-C5-O7-C8 147°	1.1

## CC#CC#CCCCl

conformer	shape	relative energy (kJ/mol)
1	C5-C6-C7-Cl8 -180°	0.0
2	C5-C6-C7-Cl8 66°	4.1